Conformers, calculated (isolated molecules, atoms numbered as in the SMILES, hydrogens last, machine-learned potential, ±0.4 kJ/mol)

COC(=O)NC(=O)C[C@@]1(NO)CCCCC[C@@H](N(N)C(=O)O)C1:

conformer: shape | ΔE (kJ/mol)
1: C1-O2-C3-O4 1°; O2-C3-N5-C6 176°; C3-N5-C6-O7 4°; N5-C6-C8-C9 -161°; C6-C8-C9-N10 -61°; hydrogen bond N10-H···O7 2.15 Å; hydrogen bond N19-H···O21 2.06 Å | 0.0
2: C1-O2-C3-O4 -1°; O2-C3-N5-C6 164°; C3-N5-C6-O7 12°; N5-C6-C8-C9 93°; C6-C8-C9-N10 -47° | 0.6
3: C1-O2-C3-O4 0°; O2-C3-N5-C6 1°; C3-N5-C6-O7 176°; N5-C6-C8-C9 109°; C6-C8-C9-N10 -167°; hydrogen bond O11-H···O21 1.88 Å | 2.9
4: C1-O2-C3-O4 0°; O2-C3-N5-C6 -176°; C3-N5-C6-O7 -2°; N5-C6-C8-C9 149°; C6-C8-C9-N10 65°; hydrogen bond N10-H···O7 2.15 Å | 12.4
5: C1-O2-C3-O4 0°; O2-C3-N5-C6 179°; C3-N5-C6-O7 0°; N5-C6-C8-C9 122°; C6-C8-C9-N10 67°; hydrogen bond N10-H···O7 2.18 Å | 16.3

NC(=O)COCCCl:

1: H9-N1-C2-O3 -179°; N1-C2-C4-O5 -15°; C2-C4-O5-C6 -82°; C4-O5-C6-C7 170°; O5-C6-C7-Cl8 -67° | 0.0
2: H9-N1-C2-O3 -179°; N1-C2-C4-O5 8°; C2-C4-O5-C6 -172°; C4-O5-C6-C7 180°; O5-C6-C7-Cl8 -66° | 3.6
3: H9-N1-C2-O3 0°; N1-C2-C4-O5 2°; C2-C4-O5-C6 -178°; C4-O5-C6-C7 -178°; O5-C6-C7-Cl8 -179° | 4.4
4: H9-N1-C2-O3 -175°; N1-C2-C4-O5 -13°; C2-C4-O5-C6 -100°; C4-O5-C6-C7 78°; O5-C6-C7-Cl8 67° | 6.5
5: H9-N1-C2-O3 179°; N1-C2-C4-O5 3°; C2-C4-O5-C6 -172°; C4-O5-C6-C7 -79°; O5-C6-C7-Cl8 -177° | 7.6

C[Si](C)(C)/C=C/C=N/Oc1ccccc1:

1: C1-Si2-C5-C6 118°; C5-C6-C7-N8 179°; C7-N8-O9-C10 180°; N8-O9-C10-C11 2° | 0.0
2: C1-Si2-C5-C6 2°; C5-C6-C7-N8 -179°; C7-N8-O9-C10 -177°; N8-O9-C10-C11 9° | 0.1
3: C1-Si2-C5-C6 -121°; C5-C6-C7-N8 16°; C7-N8-O9-C10 -176°; N8-O9-C10-C11 6° | 13.7
4: C1-Si2-C5-C6 124°; C5-C6-C7-N8 20°; C7-N8-O9-C10 -174°; N8-O9-C10-C11 13° | 14.0

C[Si](C)(C)/C=C/C=N\Oc1ccccc1:

1: C1-Si2-C5-C6 119°; C5-C6-C7-N8 -180°; C7-N8-O9-C10 -179°; N8-O9-C10-C11 -177° | 0.0
2: C1-Si2-C5-C6 -59°; C5-C6-C7-N8 179°; C7-N8-O9-C10 179°; N8-O9-C10-C11 -2° | 4.8

CC(=O)Nc1ccccc1[C@@H](C)C1CCC1:

1: C1-C2-N4-C5 -175°; C2-N4-C5-C6 6°; C9-C10-C11-C12 -30°; C10-C11-C13-C14 -64° | 0.0
2: C1-C2-N4-C5 -170°; C2-N4-C5-C6 115°; C9-C10-C11-C12 -62°; C10-C11-C13-C14 162° | 2.8
3: C1-C2-N4-C5 1°; C2-N4-C5-C6 62°; C9-C10-C11-C12 -51°; C10-C11-C13-C14 173° | 4.2
4: C1-C2-N4-C5 177°; C2-N4-C5-C6 8°; C9-C10-C11-C12 114°; C10-C11-C13-C14 56° | 4.4
5: C1-C2-N4-C5 -179°; C2-N4-C5-C6 2°; C9-C10-C11-C12 -28°; C10-C11-C13-C14 -69° | 4.8

CC(C)[C@@H]1N[C@@H]1C(=O)O:

1: C1-C2-C4-N5 159°; N5-C6-C7-O8 -12°; C6-C7-O9-H20 -180° | 0.0
2: C1-C2-C4-N5 156°; N5-C6-C7-O8 -177°; C6-C7-O9-H20 2°; hydrogen bond O9-H···N5 1.99 Å | 0.1
3: C1-C2-C4-N5 -80°; N5-C6-C7-O8 170°; C6-C7-O9-H20 -180° | 9.4